**Proton affinities, computed (gas phase, 298.15 K, ±0.02 eV)**

NS(=O)(=O)CC1(Cl)CC2SCOC2N1C(F)F

ion formed: atom | proton affinity (eV)
NS(=O)(=O)CC1(Cl)CC2SCOC2[NH+]1C(F)F: N | 8.842
NS(=O)(=O)CC1(Cl)CC2SC[OH+]C2N1C(F)F: O | 8.829
NS(=O)(=O)CC1(Cl)CC2[SH+]COC2N1C(F)F: S | 8.632

CCCC(=O)SCN

CCCC(=O)SC[NH3+]: N | 9.447

COCOC(=O)C(O)OC(C)=O

COCOC(=[OH+])C(O)OC(C)=O: O | 8.875
COCOC(=O)C(O)OC(C)=[OH+]: O | 8.860
C[OH+]COC(=O)C(O)OC(C)=O: O | 8.658